## Bond lengths and angles (computed, isolated molecules, atoms numbered as in the SMILES, hydrogens last)

### C#CCc1cc(C2CCC2)n[nH]1

bond: length (Å)
C1#C2: 1.205
C2-C3: 1.462
C3-C4: 1.500
C4:C5: 1.377
C5:C6: 1.415
C6-C7: 1.483
C7-C8: 1.549
C8-C9: 1.544
C9-C10: 1.543
C6:N11: 1.332
N11:N12: 1.346
N12:C4: 1.349
C10-C7: 1.550

angle: value (degrees)
C1-C2-C3: 178.0
C2-C3-C4: 112.5
C3-C4-C5: 131.4
C3-C4-N12: 122.5
C5-C4-N12: 106.1
C4-C5-C6: 105.0
C5-C6-C7: 128.3
C5-C6-N11: 111.0
C7-C6-N11: 120.6
C6-C7-C8: 119.6
C6-C7-C10: 119.4
C8-C7-C10: 87.5
C7-C8-C9: 88.3
C8-C9-C10: 87.9

### Nc1c[nH]c(F)n1

bond: length (Å)
N1-C2: 1.393
C2:C3: 1.366
C3:N4: 1.398
N4:C5: 1.339
C5-F6: 1.316
C5:N7: 1.293
N7:C2: 1.382

angle: value (degrees)
N1-C2-C3: 129.8
N1-C2-N7: 119.0
C3-C2-N7: 111.1
C2-C3-N4: 104.6
C3-N4-C5: 105.7
N4-C5-F6: 120.0
N4-C5-N7: 114.8
F6-C5-N7: 125.2
C5-N7-C2: 103.8

### CSCC(=C=O)S(C)(=O)=O

bond: length (Å)
C1-S2: 1.798
S2-C3: 1.811
C3-C4: 1.502
C4=C5: 1.323
C5=O6: 1.154
C4-S7: 1.747
S7-C8: 1.763
S7=O9: 1.431
S7=O10: 1.433

angle: value (degrees)
C1-S2-C3: 98.8
S2-C3-C4: 114.9
C3-C4-C5: 123.5
C3-C4-S7: 121.9
C5-C4-S7: 114.4
C4-C5-O6: 179.0
C4-S7-C8: 105.1
C4-S7-O9: 106.8
C4-S7-O10: 107.0
C8-S7-O9: 107.6
C8-S7-O10: 107.9
O9-S7-O10: 121.3